# Calculated enthalpies of isomers (gas phase, 298.15 K, ±0.009 eV)

## C8H17NO

{"isomer": "CC(C)(C)C/C=N\\CCO", "relative_enthalpy_ev": 0.116}
{"isomer": "CC(C)(C)C/C=N/CCO", "relative_enthalpy_ev": 0.000}

## C13H22F2OS

{"isomer": "CCO[C@@H](SC1CCCCC1)[C@@H]1C[C@@H]1C(F)F", "relative_enthalpy_ev": 0.083}
{"isomer": "CCO[C@@H](SC1CCCCC1)[C@H]1C[C@H]1C(F)F", "relative_enthalpy_ev": 0.056}
{"isomer": "CCO[C@@H](SC1CCCCC1)[C@H]1C[C@@H]1C(F)F", "relative_enthalpy_ev": 0.054}
{"isomer": "CCO[C@@H](SC1CCCCC1)[C@@H]1C[C@H]1C(F)F", "relative_enthalpy_ev": 0.000}

## C10H17Cl

{"isomer": "CC(C)(C)[C@@H]1C[C@@H]1/C=C\\CCl", "relative_enthalpy_ev": 0.180}
{"isomer": "CC(C)(C)[C@@H]1C[C@@H]1/C=C/CCl", "relative_enthalpy_ev": 0.154}
{"isomer": "CC(C)(C)[C@@H]1C[C@H]1/C=C\\CCl", "relative_enthalpy_ev": 0.043}
{"isomer": "CC(C)(C)[C@@H]1C[C@H]1/C=C/CCl", "relative_enthalpy_ev": 0.000}